Effects of one substituent, calculated (gas phase, 298.15 K, ±2 kJ/mol)

Bond dissociation enthalpy:

substituent	molecule	product	bond dissociation enthalpy (kJ/mol)
amino	CS(=O)(=O)COC(=O)OCN	CS(=O)(=O)C[O] + NCO[C]=O	421.8
cyclobutyl	CS(=O)(=O)COC(=O)OCC1CCC1	CS(=O)(=O)C[O] + O=[C]OCC1CCC1	424.4
isopropenyl	C=C(C)COC(=O)OCS(C)(=O)=O	C=C(C)CO[C]=O + CS(=O)(=O)C[O]	425.3
H	COC(=O)OCS(C)(=O)=O	CO[C]=O + CS(=O)(=O)C[O]	425.4
methyl	CCOC(=O)OCS(C)(=O)=O	CCO[C]=O + CS(=O)(=O)C[O]	425.5
tert-butyl	CC(C)(C)COC(=O)OCS(C)(=O)=O	CC(C)(C)CO[C]=O + CS(=O)(=O)C[O]	425.7
hydroxymethyl	CS(=O)(=O)COC(=O)OCCO	CS(=O)(=O)C[O] + O=[C]OCCO	431.8
cyanomethyl	CS(=O)(=O)COC(=O)OCCC#N	CS(=O)(=O)C[O] + N#CCCO[C]=O	432.1

substituent	molecule	product	bond dissociation enthalpy (kJ/mol)
tert-butyl	CC(C)(C)CNC(=O)NCC(C)(C)C	[CH2]C(C)(C)C + CC(C)(C)CNC([NH])=O	380.6
methyl	CCNC(=O)NCC(C)(C)C	CCNC([NH])=O + [CH2]C(C)(C)C	382.0
ethyl	CCCNC(=O)NCC(C)(C)C	CCCNC([NH])=O + [CH2]C(C)(C)C	382.2
cyclopropyl	CC(C)(C)CNC(=O)NCC1CC1	[CH2]C(C)(C)C + [NH]C(=O)NCC1CC1	382.9
aminomethyl	CC(C)(C)CNC(=O)NCCN	[CH2]C(C)(C)C + [NH]C(=O)NCCN	383.6
amino	CC(C)(C)CNC(=O)NCN	[CH2]C(C)(C)C + [NH]C(=O)NCN	384.5
benzyl	CC(C)(C)CNC(=O)NCCc1ccccc1	[CH2]C(C)(C)C + [NH]C(=O)NCCc1ccccc1	386.4
methylthio	CSCNC(=O)NCC(C)(C)C	CSCNC([NH])=O + [CH2]C(C)(C)C	387.1
acetyl	CC(=O)CNC(=O)NCC(C)(C)C	CC(=O)CNC([NH])=O + [CH2]C(C)(C)C	387.3
methoxycarbonyl	COC(=O)CNC(=O)NCC(C)(C)C	COC(=O)CNC([NH])=O + [CH2]C(C)(C)C	387.5
carboxy	CC(C)(C)CNC(=O)NCC(=O)O	[CH2]C(C)(C)C + [NH]C(=O)NCC(=O)O	387.7
hydroxymethyl	CC(C)(C)CNC(=O)NCCO	[CH2]C(C)(C)C + [NH]C(=O)NCCO	388.0
phenyl	CC(C)(C)CNC(=O)NCc1ccccc1	[CH2]C(C)(C)C + [NH]C(=O)NCc1ccccc1	388.6
mercapto	CC(C)(C)CNC(=O)NCS	[CH2]C(C)(C)C + [NH]C(=O)NCS	389.5
hydroxy	CC(C)(C)CNC(=O)NCO	[CH2]C(C)(C)C + [NH]C(=O)NCO	391.3
fluoro	CC(C)(C)CNC(=O)NCF	[CH2]C(C)(C)C + [NH]C(=O)NCF	391.8
acetoxy	CC(=O)OCNC(=O)NCC(C)(C)C	CC(=O)OCNC([NH])=O + [CH2]C(C)(C)C	392.3
cyano	CC(C)(C)CNC(=O)NCC#N	[CH2]C(C)(C)C + N#CCNC([NH])=O	392.5
chloro	CC(C)(C)CNC(=O)NCCl	[CH2]C(C)(C)C + [NH]C(=O)NCCl	392.9
bromo	CC(C)(C)CNC(=O)NCBr	[CH2]C(C)(C)C + [NH]C(=O)NCBr	394.1

Deprotonation enthalpy:

substituent	molecule	product	deprotonation enthalpy (kJ/mol)
methylsulfonyl	CS(=O)(=O)C(C#N)CC=O	CS(=O)(=O)C(C#N)[CH-]C=O	1389.8
difluoromethyl	N#CC(CC=O)C(F)F	N#CC([CH-]C=O)C(F)F	1423.4
hydroxy	N#CC(O)CC=O	N#CC(O)[CH-]C=O	1425.0
mercapto	N#CC(S)CC=O	N#CC(S)[CH-]C=O	1425.8
4-fluorophenyl	N#CC(CC=O)c1ccc(F)cc1	N#CC([CH-]C=O)c1ccc(F)cc1	1434.3
isopropyl	CC(C)C(C#N)CC=O	CC(C)C(C#N)[CH-]C=O	1458.2
methyl	CC(C#N)CC=O	CC(C#N)[CH-]C=O	1464.5
H	N#CCCC=O	N#CC[CH-]C=O	1468.2